Conformers, computed (gas phase, atoms numbered as in the SMILES, hydrogens last, machine-learned potential, ±0.4 kJ/mol)

C=C[C@H]1CCS[C@H]2[C@H](C(F)(F)F)CCN[C@@]12[Si](C)(C)C:

conformer: shape | ΔE (kJ/mol)
1: C1-C2-C3-C4 119°; C7-C8-C9-F10 -166°; N15-C16-Si17-C18 -82° | 0.00
2: C1-C2-C3-C4 -11°; C7-C8-C9-F10 73°; N15-C16-Si17-C18 152° | 3.26
3: C1-C2-C3-C4 115°; C7-C8-C9-F10 -46°; N15-C16-Si17-C18 145° | 6.47
4: C1-C2-C3-C4 -18°; C7-C8-C9-F10 77°; N15-C16-Si17-C18 24° | 8.46

C=C[C@H]1CCS[C@H]2[C@@H](C(F)(F)F)CCN[C@@]12[Si](C)(C)C:

1: C1-C2-C3-C4 110°; C7-C8-C9-F10 -161°; N15-C16-Si17-C18 161° | 0.00
2: C1-C2-C3-C4 102°; C7-C8-C9-F10 -156°; N15-C16-Si17-C18 -83° | 0.95
3: C1-C2-C3-C4 -21°; C7-C8-C9-F10 -39°; N15-C16-Si17-C18 -84° | 6.55

C=C[C@H]1CCS[C@@H]2[C@H](C(F)(F)F)CCN[C@]12[Si](C)(C)C:

1: C1-C2-C3-C4 128°; C7-C8-C9-F10 -180°; N15-C16-Si17-C18 -157°; C2 on C3 equatorial; C8 on C7 axial; N15 on C16 equatorial; Si17 on C16 axial; S6 on C7 equatorial; C9 on C8 axial; Si17 on C16 equatorial; C3 on C16 axial | 0.00
2: C1-C2-C3-C4 128°; C7-C8-C9-F10 47°; N15-C16-Si17-C18 -45° | 4.43
3: C1-C2-C3-C4 -4°; C7-C8-C9-F10 165°; N15-C16-Si17-C18 -45° | 12.05

C=C[C@H]1CCS[C@@H]2[C@H](C(F)(F)F)CCN[C@@]12[Si](C)(C)C:

1: C1-C2-C3-C4 21°; C7-C8-C9-F10 -60°; N15-C16-Si17-C18 -24°; C2 on C3 axial; C8 on C7 equatorial; N15 on C16 equatorial; Si17 on C16 axial; S6 on C7 equatorial; C9 on C8 axial; Si17 on C16 axial; C3 on C16 equatorial | 0.00
2: C1-C2-C3-C4 117°; C7-C8-C9-F10 -53°; N15-C16-Si17-C18 -167° | 5.13
3: C1-C2-C3-C4 8°; C7-C8-C9-F10 -58°; N15-C16-Si17-C18 -155° | 10.81
4: C1-C2-C3-C4 -146°; C7-C8-C9-F10 179°; N15-C16-Si17-C18 -151°; C2 on C3 axial; C8 on C7 equatorial; N15 on C16 equatorial; Si17 on C16 axial; S6 on C7 equatorial; C9 on C8 axial; Si17 on C16 axial; C3 on C16 equatorial | 12.88
5: C1-C2-C3-C4 -128°; C7-C8-C9-F10 -54°; N15-C16-Si17-C18 73° | 19.71

CS(=O)(=O)/C(O)=C/C(=O)Cc1ccc(Cl)cc1:

1: C1-S2-C5-O6 -54°; S2-C5-O6-H21 -177°; C5-C7-C8-O9 2°; C7-C8-C10-C11 -71°; C8-C10-C11-C12 -72°; hydrogen bond O6-H···O9 1.68 Å | 0.00
2: C1-S2-C5-O6 55°; S2-C5-O6-H21 178°; C5-C7-C8-O9 -2°; C7-C8-C10-C11 64°; C8-C10-C11-C12 72°; hydrogen bond O6-H···O9 1.68 Å | 0.10
3: C1-S2-C5-O6 52°; S2-C5-O6-H21 177°; C5-C7-C8-O9 -1°; C7-C8-C10-C11 -57°; C8-C10-C11-C12 110°; hydrogen bond O6-H···O9 1.68 Å | 1.21
4: C1-S2-C5-O6 54°; S2-C5-O6-H21 177°; C5-C7-C8-O9 -2°; C7-C8-C10-C11 -170°; C8-C10-C11-C12 -70°; hydrogen bond O6-H···O9 1.68 Å | 4.34

CS(=O)(=O)/C(O)=C\C(=O)Cc1ccc(Cl)cc1:

1: C1-S2-C5-O6 -108°; S2-C5-O6-H21 -5°; C5-C7-C8-O9 -31°; C7-C8-C10-C11 -59°; C8-C10-C11-C12 133°; hydrogen bond O6-H···O4 1.89 Å | 0.00
2: C1-S2-C5-O6 -107°; S2-C5-O6-H21 -6°; C5-C7-C8-O9 -32°; C7-C8-C10-C11 -56°; C8-C10-C11-C12 -51°; hydrogen bond O6-H···O4 1.90 Å | 0.13
3: C1-S2-C5-O6 111°; S2-C5-O6-H21 3°; C5-C7-C8-O9 25°; C7-C8-C10-C11 -70°; C8-C10-C11-C12 -68°; hydrogen bond O6-H···O3 1.87 Å | 2.35
4: C1-S2-C5-O6 112°; S2-C5-O6-H21 2°; C5-C7-C8-O9 22°; C7-C8-C10-C11 -72°; C8-C10-C11-C12 116°; hydrogen bond O6-H···O3 1.87 Å | 2.41